Reaction thermochemistry, computed (gas phase, 298.15 K, from a machine-learned potential, ±2 kJ/mol)

reaction: ΔH (kJ/mol); ΔG (kJ/mol); log10 K
N + NCNCC(=O)O = NCNCC(N)=O + O: -7; -9; 1.5
CC(N)=O + CNCN = NCNCC(N)=O + C: -24; -10; 1.8
NCNC(Cl)C(N)=O + Cl = NCNCC(N)=O + ClCl: 124; 121; -21.2
NC(=O)CNC(N)Cl + Cl = NCNCC(N)=O + ClCl: 153; 148; -26.0
CCNCN + NC=O = NCNCC(N)=O + C: -41; -31; 5.5
CN=CCNCN + O = NCNCC=O + CN: 17; 13; -2.2
NCNCC(O)O = NCNCC=O + O: 47; -4; 0.7
COC(O)CNCN = NCNCC=O + CO: 63; 9; -1.5
NCNCC=NO + O = NCNCC=O + NO: 50; 46; -8.1
NCNCCO = NCNCC=O + [H][H]: 80; 41; -7.1
NCNC(Cl)C=O + Cl = NCNCC=O + ClCl: 139; 138; -24.1
NCNCC(=O)O + O = NCNCC=O + OO: 371; 366; -64.1
CC=O + CNCN = NCNCC=O + C: -17; -8; 1.3